## Computed vibrations (isolated molecules, harmonic)

### NC(=O)[C@@H]1CCC[C@H](CCO)C1, C9H17NO2

Harmonic vibrations (cm^-1): 18, 30, 88, 107, 134, 170, 175, 234, 256, 278, 310, 324, 336, 415, 434, 485, 521, 545, 589, 634, 756, 790, 825, 848, 887, 902, 909, 947, 963, 996, 1014, 1062, 1084, 1094, 1102, 1112, 1123, 1134, 1169, 1195, 1219, 1264, 1265, 1300, 1304, 1323, 1331, 1357, 1372, 1377, 1384, 1389, 1399, 1413, 1423, 1435, 1479, 1488, 1492, 1496, 1509, 1523, 1626, 1762, 3002, 3006, 3012, 3015, 3019, 3025, 3027, 3038, 3049, 3064, 3076, 3078, 3090, 3110, 3608, 3751, 3839
Zero-point energy: 7.051 eV
Entropy at 298.15 K (vibrations below 60 cm^-1 counted as 60): 470.2 J/(mol K)
Rotational constants (GHz): 1.263, 0.552, 0.441

### CCCNS(=O)(=O)c1cccc(C(N)=O)c1, C10H14N2O3S

Harmonic vibrations (cm^-1): 19, 40, 56, 58, 89, 119, 123, 156, 177, 237, 239, 254, 293, 312, 340, 364, 380, 402, 418, 467, 495, 520, 554, 588, 592, 617, 632, 701, 707, 762, 765, 833, 838, 881, 913, 929, 933, 965, 1014, 1016, 1063, 1090, 1106, 1108, 1126, 1151, 1163, 1174, 1183, 1208, 1271, 1308, 1324, 1341, 1344, 1389, 1394, 1413, 1422, 1447, 1459, 1501, 1510, 1513, 1514, 1527, 1624, 1630, 1648, 1760, 3000, 3034, 3041, 3085, 3106, 3118, 3127, 3196, 3199, 3210, 3217, 3561, 3599, 3730
Zero-point energy: 6.554 eV
Entropy at 298.15 K (vibrations below 60 cm^-1 counted as 60): 539.8 J/(mol K)
Rotational constants (GHz): 0.723, 0.260, 0.238

### NCc1ccccc1NCc1cccc(/N=C/c2nnsn2)c1Br, C16H15BrN6S

Harmonic vibrations (cm^-1): 13, 24, 28, 34, 44, 50, 97, 104, 110, 125, 143, 177, 199, 215, 217, 250, 274, 307, 314, 317, 351, 367, 385, 424, 461, 496, 505, 527, 543, 558, 564, 577, 582, 604, 613, 677, 702, 721, 744, 744, 756, 763, 778, 794, 807, 841, 850, 860, 879, 880, 912, 948, 949, 983, 986, 987, 1002, 1013, 1015, 1042, 1050, 1076, 1114, 1128, 1165, 1171, 1181, 1187, 1224, 1226, 1260, 1271, 1276, 1290, 1303, 1304, 1347, 1352, 1361, 1365, 1379, 1422, 1453, 1475, 1486, 1495, 1501, 1506, 1514, 1567, 1615, 1630, 1638, 1651, 1660, 1690, 3013, 3050, 3059, 3075, 3089, 3166, 3184, 3184, 3195, 3200, 3207, 3209, 3496, 3514, 3583
Zero-point energy: 8.046 eV
Entropy at 298.15 K (vibrations below 60 cm^-1 counted as 60): 645.4 J/(mol K)
Rotational constants (GHz): 0.474, 0.069, 0.067